Isomers (calculated, isolated molecules, 298.15 K, ±1 kJ/mol):

C16H30N2OSSi2:

isomer: relative enthalpy (kJ/mol)
- C[C@](c1cnsn1)([C@H]1CC[C@H]([Si](C)(C)C)[C@H]1C=O)[Si](C)(C)C: 3.9
- C[C@](c1cnsn1)([C@@H]1CC[C@H]([Si](C)(C)C)[C@@H]1C=O)[Si](C)(C)C: 13.9
- C[C@](c1cnsn1)([C@@H]1CC[C@@H]([Si](C)(C)C)[C@H]1C=O)[Si](C)(C)C: 1.3
- C[C@](c1cnsn1)([C@H]1CC[C@H]([Si](C)(C)C)[C@@H]1C=O)[Si](C)(C)C: 0.0

C9H14O:

- C=CCCO/C=C\C(=C)C: 10.1
- C=CCCO/C=C/C(=C)C: 0.0

C10H13NO2:

- Nc1ccc([C@H](O)/C=C\CO)cc1: 5.1
- Nc1ccc([C@H](O)/C=C/CO)cc1: 0.0